# Conformers of C[Si](C)(C)[C@H]1CNC[C@H]2CC[C@@H](CCO)[C@H](CCO)[C@@]21N, calculated (gas phase, atoms numbered as in the SMILES, hydrogens last, ±0.1 kcal/mol)

{"conformer": "1", "shape": "C1-Si2-C5-C6 -48°; C11-C12-C13-C14 175°; C12-C13-C14-O15 54°; C13-C14-O15-H47 -178°; C12-C16-C17-C18 49°; hydrogen bond N21-H···N7 2.20 Å", "energy_above_the_lowest_kcal_per_mol": 0.00}
{"conformer": "2", "shape": "C1-Si2-C5-C6 70°; C11-C12-C13-C14 -93°; C12-C13-C14-O15 61°; C13-C14-O15-H47 68°; C12-C16-C17-C18 121°; hydrogen bond N21-H···N7 2.27 Å", "energy_above_the_lowest_kcal_per_mol": 1.24}
{"conformer": "3", "shape": "C1-Si2-C5-C6 70°; C11-C12-C13-C14 -62°; C12-C13-C14-O15 -60°; C13-C14-O15-H47 -64°; C12-C16-C17-C18 72°; hydrogen bond N21-H···N7 2.20 Å", "energy_above_the_lowest_kcal_per_mol": 3.25}
{"conformer": "4", "shape": "C1-Si2-C5-C6 70°; C11-C12-C13-C14 -58°; C12-C13-C14-O15 -177°; C13-C14-O15-H47 54°; C12-C16-C17-C18 76°; hydrogen bond N21-H···N7 2.20 Å", "energy_above_the_lowest_kcal_per_mol": 3.86}
{"conformer": "5", "shape": "C1-Si2-C5-C6 72°; C11-C12-C13-C14 177°; C12-C13-C14-O15 50°; C13-C14-O15-H47 60°; C12-C16-C17-C18 -70°; hydrogen bond N21-H···N7 2.22 Å", "energy_above_the_lowest_kcal_per_mol": 3.88}